## Calculated geometry and vibrations (gas phase, Å, at the energy minimum)

### CSCC(C)(C)[C@](O)(C1CCCCCC1)[C@@H]1CCSC1, C17H32OS2

Harmonic vibrations (cm^-1): 36, 40, 56, 67, 81, 100, 116, 150, 154, 172, 182, 187, 195, 213, 221, 237, 259, 269, 274, 290, 310, 326, 339, 344, 370, 378, 383, 418, 458, 463, 485, 497, 514, 531, 543, 560, 636, 716, 729, 738, 754, 778, 805, 821, 826, 844, 859, 870, 889, 895, 900, 914, 927, 955, 960, 974, 978, 981, 994, 1008, 1020, 1032, 1041, 1052, 1070, 1070, 1076, 1090, 1110, 1123, 1137, 1138, 1165, 1186, 1192, 1208, 1225, 1236, 1239, 1240, 1249, 1275, 1281, 1294, 1301, 1310, 1312, 1318, 1326, 1347, 1355, 1358, 1373, 1380, 1384, 1391, 1396, 1402, 1404, 1409, 1417, 1433, 1474, 1480, 1486, 1488, 1489, 1492, 1494, 1495, 1500, 1501, 1504, 1507, 1512, 1518, 1520, 1524, 3001, 3010, 3015, 3021, 3032, 3038, 3040, 3042, 3042, 3047, 3056, 3058, 3060, 3061, 3067, 3071, 3072, 3083, 3093, 3105, 3109, 3116, 3120, 3121, 3125, 3130, 3140, 3143, 3146, 3148, 3185, 3742
Zero-point energy: 1235.5 kJ/mol
Entropy at 298.15 K (vibrations below 60 cm^-1 counted as 60): 638.0 J/(mol K)
Rotational constants (GHz): 0.353, 0.237, 0.174

52
CSCC(C)(C)[C@](O)(C1CCCCCC1)[C@@H]1CCSC1
C -0.5692 1.2078 -2.1478
H 0.7684 -3.2641 1.3252
H -0.8682 -1.6581 1.6027
H 1.2542 -0.9184 -4.5997
H -2.2813 2.7715 -0.9193
S 0.9772 0.8261 -3.0301
H 2.1494 -3.5493 0.3028
H -1.9257 -1.8260 -1.2531
H -0.7616 2.7638 3.9385
C -1.0894 -1.2205 0.6260
C 0.4109 -0.5789 -4.0031
H -0.2941 3.7757 -1.5738
H 1.5502 2.8572 1.9529
C -1.8359 -2.2375 -0.2415
H -0.8240 0.9704 1.9620
H 2.0719 0.8369 -0.8620
H 0.7417 -0.7132 2.7334
H 0.0803 -1.3905 -3.3563
O 1.8571 1.1156 0.0357
H -1.7772 -0.4016 0.8218
H 1.2915 3.0120 -1.4865
H -1.1693 0.2988 -2.1206
C -0.3668 1.7972 -0.7372
H -2.3975 1.1797 -0.1886
H -1.1196 1.9412 -2.7391
H -0.1309 3.3470 1.7260
H 0.0035 -0.7572 -1.1107
C -1.7896 2.0820 -0.2316
H -1.8020 -4.2279 -1.0209
H 0.8505 3.4490 4.1793
H 2.0954 -1.4145 -0.6813
H -1.3158 -4.1127 0.6565
C 0.1881 -0.6772 -0.0424
S 0.8707 1.0417 4.3447
H -1.7954 2.5452 0.7522
C 1.1786 -3.0519 0.3336
C 1.4386 -1.5547 0.1807
C -1.2173 -3.6282 -0.3196
H -0.3973 -0.2818 -4.6676
C 1.0680 0.3219 2.6866
H -2.8564 -2.3411 0.1347
C 0.5158 2.6099 2.1945
H 0.4043 -3.1790 -1.6834
C 0.4709 0.8481 0.2380
C 0.2952 2.6455 3.7019
C 0.3482 3.1407 -0.9608
H 2.0119 -1.2164 1.0379
H 0.5325 -4.7173 -0.8637
C 0.2229 1.1769 1.7346
C 0.2549 -3.6721 -0.7169
H 0.5668 3.6693 -0.0411
H 2.1147 0.3587 2.3963

### CSCC(C)(C)[C@H](Oc1cc(S)c[nH]1)[Si](C)(C)C, C13H25NOS2Si

Harmonic vibrations (cm^-1): 15, 19, 30, 31, 49, 66, 101, 128, 141, 143, 155, 156, 169, 178, 179, 189, 197, 204, 221, 226, 239, 244, 248, 276, 284, 293, 316, 330, 338, 381, 438, 443, 455, 496, 565, 617, 629, 659, 684, 694, 698, 710, 729, 733, 742, 759, 771, 779, 799, 816, 862, 864, 875, 894, 948, 950, 958, 960, 979, 985, 991, 1023, 1029, 1032, 1114, 1116, 1150, 1173, 1242, 1248, 1262, 1284, 1288, 1293, 1295, 1308, 1315, 1359, 1369, 1401, 1402, 1419, 1457, 1459, 1462, 1468, 1470, 1475, 1477, 1481, 1483, 1488, 1491, 1500, 1509, 1514, 1549, 1615, 2677, 3022, 3026, 3030, 3032, 3032, 3035, 3038, 3065, 3092, 3103, 3104, 3108, 3109, 3111, 3113, 3114, 3120, 3121, 3125, 3127, 3146, 3268, 3280, 3688
Zero-point energy: 937.5 kJ/mol
Entropy at 298.15 K (vibrations below 60 cm^-1 counted as 60): 685.0 J/(mol K)
Rotational constants (GHz): 0.400, 0.197, 0.171

43
CSCC(C)(C)[C@H](Oc1cc(S)c[nH]1)[Si](C)(C)C
H 0.3107 -2.1886 1.5198
H 3.1421 -1.2838 0.6450
C 1.6362 -1.4316 -1.5804
H 1.0743 1.0715 -3.3193
Si 0.1549 1.6298 -1.0619
C 2.3603 -0.5222 0.5975
O -1.1246 -0.6783 -0.8637
H 2.7657 0.3418 0.0707
H -1.3706 2.7063 0.5657
C -3.9115 -1.1417 1.3381
H 4.3463 -0.0530 2.6499
H -1.4569 3.5047 -1.0053
C 1.1626 -1.0975 -0.1660
H 1.5070 -3.0933 0.5879
H 0.7972 -1.7555 -2.1950
H -2.2825 1.9649 -0.7452
H -1.9231 -0.3492 2.0013
C 0.0193 -0.0714 -0.1982
H 3.8083 1.5263 2.0260
H -0.2625 0.1400 0.8355
S -4.9009 -1.0744 2.7866
C 0.6831 -2.3818 0.5142
H 1.7845 2.5965 0.5432
H 3.5043 1.0843 3.7159
C -2.2248 -0.8885 -0.1149
S 1.9645 -0.0022 2.2885
H -3.3269 -1.5684 -1.7610
H -4.3974 -2.1533 3.4002
C 0.1286 1.4362 -2.9198
H -0.6581 0.7461 -3.2247
H 2.3711 -2.2370 -1.5523
C -2.5466 -0.7205 1.2086
H -0.1172 -2.8436 -0.0621
H -0.0757 2.4036 -3.3828
H 2.0999 -0.5687 -2.0595
H -5.3171 -1.9052 -0.2063
C 3.5672 0.7051 2.6991
C -4.3588 -1.5327 0.1051
C 1.6587 2.6144 -0.5408
H 2.5776 2.2524 -1.0028
H 1.5280 3.6546 -0.8462
N -3.3157 -1.3704 -0.7786
C -1.3819 2.5344 -0.5119

### CSCC(C)(C)[C@]12NCCC[C@H]1CCO[C@H]2C, C14H27NOS

Harmonic vibrations (cm^-1): 60, 82, 94, 104, 134, 168, 178, 183, 203, 206, 234, 246, 247, 263, 304, 317, 336, 345, 366, 370, 386, 389, 427, 439, 463, 483, 496, 526, 550, 565, 697, 720, 725, 739, 767, 817, 829, 846, 873, 876, 904, 909, 942, 944, 959, 968, 978, 993, 998, 1012, 1029, 1055, 1067, 1075, 1086, 1124, 1133, 1145, 1167, 1167, 1177, 1189, 1206, 1222, 1239, 1264, 1270, 1290, 1301, 1308, 1312, 1323, 1357, 1358, 1366, 1373, 1380, 1391, 1400, 1406, 1407, 1409, 1422, 1424, 1460, 1473, 1484, 1489, 1492, 1493, 1495, 1498, 1504, 1507, 1513, 1517, 1521, 1528, 1530, 2960, 2962, 2990, 3027, 3028, 3035, 3037, 3043, 3048, 3048, 3056, 3061, 3074, 3078, 3093, 3098, 3099, 3104, 3107, 3128, 3135, 3136, 3149, 3150, 3153, 3154, 3548
Zero-point energy: 1049.8 kJ/mol
Entropy at 298.15 K (vibrations below 60 cm^-1 counted as 60): 549.5 J/(mol K)
Rotational constants (GHz): 0.672, 0.328, 0.317

44
CSCC(C)(C)[C@]12NCCC[C@H]1CCO[C@H]2C
C -1.1753 1.8760 -0.7847
H -1.7650 -1.4807 -1.3579
H 0.1935 -0.6283 -2.7152
H 1.4830 1.5733 -0.5167
C 1.6033 1.3176 2.4085
H 2.1765 -0.2699 -1.9953
C 0.2416 -0.0722 0.1098
H 0.3630 -1.9441 -1.0103
C 2.7525 -1.6429 -0.4339
C -2.0311 -0.4429 -1.1616
H -1.7743 2.2220 -1.6305
H 3.2372 1.5488 1.0068
H -0.1862 0.6266 3.4054
H -4.7697 0.5820 -1.3762
H 2.7493 -2.3719 -1.2527
H -0.2676 -3.5108 0.7225
C -0.7551 0.4244 -1.0281
H 0.8741 -0.6543 2.8023
H -0.3455 -2.2391 1.9394
H 3.5332 0.2769 -1.0453
H 2.2153 1.3672 3.3107
H 2.9228 -0.0924 1.5409
C 1.6501 0.5945 -0.0632
H -1.2572 -0.0123 1.5058
H -2.5748 -0.0959 -2.0425
C -0.4961 -2.4589 0.8847
H 3.6938 -1.7463 0.1019
C 0.4459 -1.6245 0.0386
S -3.2675 -0.4839 0.1711
H 0.7007 1.0582 -2.5299
H -1.5447 -2.2987 0.6500
O 1.7452 -1.9790 0.5000
H -0.3092 2.5311 -0.7002
C 2.5644 -0.2227 -0.9838
N -0.3401 0.3870 1.3680
H 1.1904 2.3102 2.2189
H -1.7502 1.9789 0.1300
C -0.1375 0.3715 -2.4346
H -5.2464 0.7815 0.3172
C -4.4068 0.8012 -0.3740
C 0.4618 0.3395 2.5769
H -0.8904 0.6810 -3.1605
H -3.9470 1.7850 -0.3505
C 2.4403 0.8376 1.2381